Computed bond dissociation enthalpies of CC(C)C1CC2CCCC1C2 (gas phase, 298.15 K, machine-learned potential, ±2 kJ/mol)

bond: radicals formed; bond dissociation enthalpy (kJ/mol)
C-C: [CH3] (methyl radical) + C[CH]C1CC2CCCC1C2; 365.0
C-C: C[CH]C (isopropyl radical) + [CH]1CC2CCCC1C2; 353.7
C-H: [CH2]C(C)C1CC2CCCC1C2 + [H] (hydrogen atom); 423.8
C-H: C[C](C)C1CC2CCCC1C2 + [H] (hydrogen atom); 405.0
C-H: CC(C)[C]1CC2CCCC1C2 + [H] (hydrogen atom); 397.0
C-H: CC(C)C1[CH]C2CCCC1C2 + [H] (hydrogen atom); 407.8
C-H: CC(C)C1C[C]2CCCC1C2 + [H] (hydrogen atom); 428.2
C-H: CC(C)C1CC2[CH]CCC1C2 + [H] (hydrogen atom); 413.4
C-H: CC(C)C1CC2C[CH]CC1C2 + [H] (hydrogen atom); 406.2
C-H: CC(C)C1CC2CC[CH]C1C2 + [H] (hydrogen atom); 410.6
C-H: CC(C)C1CC2CCC[C]1C2 + [H] (hydrogen atom); 424.9
C-H: CC(C)C1CC2[CH]C1CCC2 + [H] (hydrogen atom); 423.1